Computed effects of one substituent (gas phase, 298.15 K, machine-learned potential, ±0.5 kcal/mol):

**Bond dissociation enthalpy**

substituent: molecule, product, bond dissociation enthalpy (kcal/mol)
methoxymethyl: COCCC(CN)CO, COC[CH]C(CN)CO + [H], 99.1
carbamoyl: NCC(CO)CC(N)=O, NCC([CH]C(N)=O)CO + [H], 98.5
ethyl: CCCC(CN)CO, CC[CH]C(CN)CO + [H], 98.5
4-methylphenyl: Cc1ccc(CC(CN)CO)cc1, Cc1ccc([CH]C(CN)CO)cc1 + [H], 88.1
benzyl: NCC(CO)CCc1ccccc1, NCC([CH]Cc1ccccc1)CO + [H], 98.5

substituent: molecule, product, bond dissociation enthalpy (kcal/mol)
methylthio: CSC(CO)CC(F)(F)F, CSC(C[O])CC(F)(F)F + [H], 105.5
methyl: CC(CO)CC(F)(F)F, CC(C[O])CC(F)(F)F + [H], 105.3
2-oxopropyl: CC(=O)CC(CO)CC(F)(F)F, CC(=O)CC(C[O])CC(F)(F)F + [H], 106.1
fluoro: OCC(F)CC(F)(F)F, [O]CC(F)CC(F)(F)F + [H], 107.1
amino: NC(CO)CC(F)(F)F, NC(C[O])CC(F)(F)F + [H], 106.7

**Deprotonation enthalpy**

substituent: molecule, product, deprotonation enthalpy (kcal/mol)
carbamoyl: COC(=O)CC(C)CC(N)=O, COC(=O)CC(C)[CH-]C(N)=O, 370.8
formyl: COC(=O)CC(C)CC=O, COC(=O)CC(C)[CH-]C=O, 359.5
carboxy: COC(=O)CC(C)CC(=O)O, COC(=O)CC(C)[CH-]C(=O)O, 363.7
methoxycarbonyl: COC(=O)CC(C)CC(=O)OC, COC(=O)[CH-]C(C)CC(=O)OC, 366.0
cyano: COC(=O)CC(C)CC#N, COC(=O)CC(C)[CH-]C#N, 371.1